Relaxed molecules: computed positions (Å); atoms in the order of the SMILES, hydrogens last

**C=C[C@@H](N)OC/C=C\CC**

Double bonds: C1=C2, C7=C8

Angles: C1–C2–C3 123°, C2–C3–N4 109°, C2–C3–O5 112°, N4–C3–O5 111°, C3–O5–C6 113°, O5–C6–C7 108°, C6–C7–C8 127°, C7–C8–C9 128°, C8–C9–C10 112°

C3 [C@@H]: H14, N4, O5 clockwise seen from C2
C7=C8 Z: C6 and C9 on the same side

{"atoms": ["C", "C", "C", "N", "O", "C", "C", "C", "C", "C", "H", "H", "H", "H", "H", "H", "H", "H", "H", "H", "H", "H", "H", "H", "H"],
 "positions": [[1.32, -1.41, -1.6], [0.18, -1.5, -2.29], [-1.18, -1.61, -1.64], [-1.72, -2.91, -1.92], [-1.12, -1.38, -0.24], [-1.06, 0.0, 0.09], [-0.71, 0.11, 1.53], [0.29, 0.82, 2.06], [1.28, 1.69, 1.34], [1.13, 3.16, 1.73], [1.32, -1.38, -0.52], [2.27, -1.37, -2.11], [0.18, -1.55, -3.37], [-1.85, -0.87, -2.08], [-1.1, -3.62, -1.54], [-2.62, -3.01, -1.47], [-2.05, 0.45, -0.1], [-0.34, 0.52, -0.54], [-1.35, -0.46, 2.2], [0.41, 0.79, 3.14], [2.29, 1.35, 1.59], [1.18, 1.58, 0.26], [1.24, 3.29, 2.8], [1.88, 3.77, 1.23], [0.14, 3.53, 1.45]]}

**COc1ccc(/C(=C/[N+](=O)[O-])C2CC2)cc1**

Double bonds: C7=C8, N9=O10
Aromatic bonds: C3:C4, C3:C16, C4:C5, C5:C6, C6:C15, C15:C16

Angles: C1–O2–C3 117°, O2–C3–C4 125°, O2–C3–C16 116°, C4–C3–C16 120°, C3–C4–C5 120°, C4–C5–C6 121°, C5–C6–C7 120°, C5–C6–C15 119°, C7–C6–C15 121°, C6–C7–C8 115°, C6–C7–C12 118°, C8–C7–C12 127°, C7–C8–N9 126°, C8–N9–O10 121°, C8–N9–O11 115°, O10–N9–O11 124°, C7–C12–C13 122°, C7–C12–C14 118°, C13–C12–C14 59°, C12–C13–C14 61°, C12–C14–C13 60°, C6–C15–C16 121°, C3–C16–C15 120°

C7=C8 E: C6 and N9 on opposite sides

{"atoms": ["C", "O", "C", "C", "C", "C", "C", "C", "N", "O", "O", "C", "C", "C", "C", "C", "H", "H", "H", "H", "H", "H", "H", "H", "H", "H", "H", "H", "H"],
 "positions": [[-2.28, 2.7, 3.19], [-1.06, 1.99, 3.23], [-0.76, 1.22, 2.15], [-1.57, 1.07, 1.04], [-1.17, 0.24, -0.01], [0.04, -0.44, 0.04], [0.45, -1.33, -1.08], [-0.24, -2.48, -1.16], [-0.07, -3.51, -2.16], [0.57, -3.29, -3.19], [-0.61, -4.58, -1.91], [1.52, -0.87, -1.99], [2.51, 0.19, -1.58], [1.43, 0.54, -2.54], [0.85, -0.28, 1.17], [0.45, 0.53, 2.22], [-3.13, 2.01, 3.11], [-2.31, 3.4, 2.35], [-2.34, 3.25, 4.12], [-2.52, 1.59, 0.96], [-1.8, 0.13, -0.88], [-0.98, -2.77, -0.44], [1.88, -1.61, -2.69], [2.44, 0.6, -0.58], [3.51, 0.06, -1.95], [1.68, 0.67, -3.58], [0.63, 1.16, -2.18], [1.79, -0.82, 1.24], [1.07, 0.64, 3.1]]}